# Electron affinities of radicals, calculated (isolated molecules, 298.15 K, machine-learned potential, ±0.5 kcal/mol)

radical	anion	electron affinity (kcal/mol)
COC(=S)[CH]C(N)=O	COC(=S)[CH-]C(N)=O	68.4
COC(=S)CC([NH])=O	COC(=S)CC([NH-])=O	72.5
COC(=S)CCC[O]	COC(=S)CCC[O-]	52.0
[CH2]C(=O)OCC(=S)OC	[CH2-]C(=O)OCC(=S)OC	46.9